Computed positions (pm), relaxed molecules. Atoms in no particular order

{"atoms": ["C", "C", "C", "H", "C", "C", "H", "H", "C", "C", "C", "H", "H", "N", "C", "H", "C", "N", "H", "H", "C", "H", "C", "C", "H", "C", "F", "H", "C", "H", "H"],
 "positions": [[356.1, 334.7, 9.0], [-321.0, -529.4, -84.7], [-234.5, -274.1, -23.1], [-53.5, -369.8, 42.8], [284.3, 441.8, 62.4], [158.1, 193.7, 15.1], [-427.9, -209.7, -86.7], [-131.7, -599.0, -14.7], [-29.2, 26.4, 15.0], [87.0, 302.0, 68.4], [-363.3, -295.1, -73.0], [-5.0, -174.1, -64.8], [-18.1, 291.5, 91.7], [-197.0, -141.9, 7.5], [293.4, 213.2, -14.0], [350.7, 131.3, -55.6], [148.5, 423.6, 91.5], [344.2, 566.1, 80.3], [300.6, 624.5, 149.6], [-100.9, 93.1, 60.9], [97.5, 63.8, -11.2], [444.1, 563.7, 90.7], [-151.2, -384.2, -1.1], [-76.5, -106.2, -17.1], [91.2, 506.3, 131.6], [-406.7, -422.8, -105.7], [-363.1, -653.6, -114.8], [163.2, -9.7, -56.9], [-194.3, -512.8, -32.0], [-505.4, -440.5, -145.8], [460.8, 347.1, -15.0]]}

SMILES: Nc1ccc(/C=C/C=N/c2ccc(F)cc2)cc1

{"atoms": ["C", "H", "H", "H", "H", "C", "H", "H", "H", "C", "H", "H", "N", "Br", "H", "C", "C", "C"],
 "positions": [[12.4, 46.9, 158.5], [-172.5, 44.2, -32.7], [-53.3, -28.9, 201.4], [131.5, 68.6, -22.6], [59.6, -202.6, 131.0], [-68.7, 170.2, 112.8], [-6.1, 259.1, 108.5], [-160.1, 193.3, 166.8], [-75.0, 168.6, -114.4], [29.7, -144.4, -187.6], [97.3, 62.6, 224.5], [-60.1, -97.3, -226.5], [53.8, -228.4, 32.4], [177.1, -60.6, -284.0], [32.2, -250.0, -211.4], [-82.2, 105.0, -26.5], [40.6, 17.5, 9.7], [43.9, -123.7, -39.7]]}

SMILES: N=C(CBr)C1CCC1

{"atoms": ["C", "H", "H", "C", "H", "C", "H", "H", "H", "H", "O", "H", "C", "C", "H", "C", "H", "H", "C", "C", "C", "H", "H", "H", "H", "C", "C", "H", "C"],
 "positions": [[-60.9, -164.3, 0.4], [28.1, 94.0, -211.1], [-49.2, -363.1, -97.3], [165.9, -105.9, -78.7], [240.6, -92.3, -258.0], [-199.2, -214.6, -28.5], [188.6, -56.0, 15.4], [-273.7, -207.5, 49.3], [192.6, -211.4, -67.6], [-2.9, -147.4, -202.4], [248.0, -42.9, -176.2], [-84.3, -370.7, 81.1], [-86.1, -312.1, -9.4], [110.3, 204.6, 16.5], [-236.9, -201.0, -128.9], [16.9, -94.6, -108.3], [-44.6, -125.5, 100.2], [-206.1, 99.0, 71.7], [-28.1, 51.2, -128.0], [128.2, 282.0, 130.6], [-10.0, 137.4, -6.1], [222.0, 333.4, 146.3], [39.7, 354.1, 312.6], [190.1, 195.4, -56.2], [-174.8, 236.4, 274.5], [25.9, 293.6, 224.1], [-94.5, 227.5, 202.6], [-133.5, 50.3, -156.3], [-112.1, 150.1, 88.3]]}

SMILES: OC[C@H](Cc1ccccc1)C1CC1

{"atoms": ["H", "C", "C", "C", "H", "N", "H", "O", "O", "H", "H", "H", "H"],
 "positions": [[-131.3, 41.4, 85.6], [-24.9, -79.4, -127.9], [-34.6, 82.3, 58.6], [30.2, 33.2, -47.7], [-130.8, -95.1, -106.3], [12.7, 178.9, 145.9], [-12.4, -63.1, -235.0], [13.5, -246.1, 27.0], [45.2, -202.2, -106.9], [89.2, 234.5, 111.6], [-57.7, 234.4, 191.2], [73.4, -191.4, 79.2], [127.5, 72.4, -75.3]]}

SMILES: N/C=C/COO